Bond lengths and angles, calculated (isolated molecules, atoms numbered as in the SMILES, hydrogens last)

CC(=O)O[C@H]1CO[C@H](Cl)C1

| bond | length (Å) |
| --- | --- |
| C1-C2 | 1.498 |
| C2=O3 | 1.204 |
| C2-O4 | 1.349 |
| O4-C5 | 1.437 |
| C5-C6 | 1.533 |
| C6-O7 | 1.433 |
| O7-C8 | 1.376 |
| C8-Cl9 | 1.826 |
| C8-C10 | 1.517 |
| C10-C5 | 1.527 |
| C1-H11 | 1.084 |
| C1-H12 | 1.087 |
| C1-H13 | 1.088 |
| C5-H14 | 1.086 |
| C6-H15 | 1.089 |
| C6-H16 | 1.085 |
| C8-H17 | 1.083 |
| C10-H18 | 1.090 |
| C10-H19 | 1.084 |

| angle | value (degrees) |
| --- | --- |
| C1-C2-O3 | 125.8 |
| C1-C2-O4 | 111.2 |
| O3-C2-O4 | 123.0 |
| C2-O4-C5 | 114.5 |
| O4-C5-C6 | 112.6 |
| O4-C5-C10 | 107.6 |
| C6-C5-C10 | 104.1 |
| C5-C6-O7 | 106.0 |
| C6-O7-C8 | 107.2 |
| O7-C8-Cl9 | 111.0 |
| O7-C8-C10 | 105.9 |
| Cl9-C8-C10 | 109.6 |
| C8-C10-C5 | 102.8 |

N#Cc1c(OCc2cccc(N)c2)cnc2cncnc12

| bond | length (Å) |
| --- | --- |
| N1#C2 | 1.158 |
| C2-C3 | 1.429 |
| C3:C4 | 1.383 |
| C4-O5 | 1.341 |
| O5-C6 | 1.431 |
| C6-C7 | 1.505 |
| C7:C8 | 1.391 |
| C8:C9 | 1.391 |
| C9:C10 | 1.386 |
| C10:C11 | 1.398 |
| C11-N12 | 1.390 |
| C11:C13 | 1.396 |
| C4:C14 | 1.427 |
| C14:N15 | 1.310 |
| N15:C16 | 1.358 |
| C16:C17 | 1.412 |
| C17:N18 | 1.313 |
| N18:C19 | 1.360 |
| C19:N20 | 1.312 |
| N20:C21 | 1.356 |
| C21:C3 | 1.417 |
| C13:C7 | 1.390 |
| C21:C16 | 1.405 |
| C6-H22 | 1.092 |
| C6-H23 | 1.088 |
| C8-H24 | 1.082 |
| C9-H25 | 1.081 |
| C10-H26 | 1.082 |
| N12-H27 | 1.005 |
| N12-H28 | 1.006 |
| C13-H29 | 1.083 |
| C14-H30 | 1.081 |
| C17-H31 | 1.083 |
| C19-H32 | 1.081 |

| angle | value (degrees) |
| --- | --- |
| N1-C2-C3 | 178.3 |
| C2-C3-C4 | 120.5 |
| C2-C3-C21 | 121.2 |
| C4-C3-C21 | 118.3 |
| C3-C4-O5 | 117.1 |
| C3-C4-C14 | 118.9 |
| O5-C4-C14 | 124.0 |
| C4-O5-C6 | 118.8 |
| O5-C6-C7 | 112.9 |
| C6-C7-C8 | 119.7 |
| C6-C7-C13 | 119.9 |
| C8-C7-C13 | 120.3 |
| C7-C8-C9 | 119.3 |
| C8-C9-C10 | 120.7 |

C#C[C@H]1NC[C@H]2SCC[C@H](C(=O)NC3CCC3)[C@H]2N1

| bond | length (Å) |
| --- | --- |
| C1#C2 | 1.204 |
| C2-C3 | 1.464 |
| C3-N4 | 1.454 |
| N4-C5 | 1.455 |
| C5-C6 | 1.531 |
| C6-S7 | 1.810 |
| S7-C8 | 1.830 |
| C8-C9 | 1.528 |
| C9-C10 | 1.519 |
| C10-C11 | 1.528 |
| C11=O12 | 1.221 |
| C11-N13 | 1.355 |
| N13-C14 | 1.434 |
| C14-C15 | 1.544 |
| C15-C16 | 1.545 |
| C16-C17 | 1.545 |
| C10-C18 | 1.543 |
| C18-N19 | 1.465 |
| N19-C3 | 1.465 |
| C18-C6 | 1.534 |
| C17-C14 | 1.541 |
| C1-H20 | 1.062 |
| C3-H21 | 1.094 |
| N4-H22 | 1.014 |
| C5-H23 | 1.089 |
| C5-H24 | 1.094 |
| C6-H25 | 1.091 |
| C8-H26 | 1.088 |
| C8-H27 | 1.089 |
| C9-H28 | 1.088 |
| C9-H29 | 1.090 |
| C10-H30 | 1.096 |
| N13-H31 | 1.013 |
| C14-H32 | 1.087 |
| C15-H33 | 1.091 |
| C15-H34 | 1.087 |
| C16-H35 | 1.088 |
| C16-H36 | 1.086 |
| C17-H37 | 1.087 |
| C17-H38 | 1.091 |
| C18-H39 | 1.098 |
| N19-H40 | 1.017 |

| angle | value (degrees) |
| --- | --- |
| C1-C2-C3 | 178.0 |
| C2-C3-N4 | 109.8 |
| C2-C3-N19 | 108.8 |
| N4-C3-N19 | 115.4 |
| C3-N4-C5 | 110.7 |
| N4-C5-C6 | 115.0 |
| C5-C6-S7 | 111.0 |
| C5-C6-C18 | 110.3 |
| S7-C6-C18 | 110.2 |
| C6-S7-C8 | 97.8 |
| S7-C8-C9 | 113.3 |
| C8-C9-C10 | 111.4 |
| C9-C10-C11 | 112.0 |
| C9-C10-C18 | 112.2 |

C#C[C@H]1NC[C@H]2SCC[C@@H](C(=O)NC3CCC3)[C@@H]2N1

| bond | length (Å) |
| --- | --- |
| C1#C2 | 1.206 |
| C2-C3 | 1.479 |
| C3-N4 | 1.460 |
| N4-C5 | 1.461 |
| C5-C6 | 1.523 |
| C6-S7 | 1.804 |
| S7-C8 | 1.804 |
| C8-C9 | 1.516 |
| C9-C10 | 1.534 |
| C10-C11 | 1.537 |
| C11=O12 | 1.222 |
| C11-N13 | 1.353 |
| N13-C14 | 1.436 |
| C14-C15 | 1.546 |
| C15-C16 | 1.545 |
| C16-C17 | 1.546 |
| C10-C18 | 1.531 |
| C18-N19 | 1.474 |
| N19-C3 | 1.454 |
| C18-C6 | 1.534 |
| C17-C14 | 1.538 |
| C1-H20 | 1.062 |
| C3-H21 | 1.090 |
| N4-H22 | 1.012 |
| C5-H23 | 1.098 |
| C5-H24 | 1.089 |
| C6-H25 | 1.095 |
| C8-H26 | 1.092 |
| C8-H27 | 1.089 |
| C9-H28 | 1.089 |
| C9-H29 | 1.093 |
| C10-H30 | 1.098 |
| N13-H31 | 1.013 |
| C14-H32 | 1.087 |
| C15-H33 | 1.091 |
| C15-H34 | 1.087 |
| C16-H35 | 1.088 |
| C16-H36 | 1.087 |
| C17-H37 | 1.091 |
| C17-H38 | 1.087 |
| C18-H39 | 1.095 |
| N19-H40 | 1.015 |

| angle | value (degrees) |
| --- | --- |
| C1-C2-C3 | 177.8 |
| C2-C3-N4 | 113.6 |
| C2-C3-N19 | 109.2 |
| N4-C3-N19 | 110.8 |
| C3-N4-C5 | 111.5 |
| N4-C5-C6 | 108.7 |
| C5-C6-S7 | 108.2 |
| C5-C6-C18 | 110.2 |
| S7-C6-C18 | 112.9 |
| C6-S7-C8 | 96.5 |
| S7-C8-C9 | 112.1 |
| C8-C9-C10 | 113.7 |
| C9-C10-C11 | 106.3 |
| C9-C10-C18 | 111.9 |

C#C[C@H]1NC[C@@H]2SCC[C@H](C(=O)NC3CCC3)[C@H]2N1

| bond | length (Å) |
| --- | --- |
| C1#C2 | 1.204 |
| C2-C3 | 1.465 |
| C3-N4 | 1.449 |
| N4-C5 | 1.457 |
| C5-C6 | 1.527 |
| C6-S7 | 1.807 |
| S7-C8 | 1.805 |
| C8-C9 | 1.520 |
| C9-C10 | 1.534 |
| C10-C11 | 1.521 |
| C11=O12 | 1.222 |
| C11-N13 | 1.358 |
| N13-C14 | 1.437 |
| C14-C15 | 1.541 |
| C15-C16 | 1.545 |
| C16-C17 | 1.545 |
| C10-C18 | 1.525 |
| C18-N19 | 1.463 |
| N19-C3 | 1.468 |
| C18-C6 | 1.527 |
| C17-C14 | 1.542 |
| C1-H20 | 1.062 |
| C3-H21 | 1.100 |
| N4-H22 | 1.014 |
| C5-H23 | 1.093 |
| C5-H24 | 1.089 |
| C6-H25 | 1.095 |
| C8-H26 | 1.092 |
| C8-H27 | 1.089 |
| C9-H28 | 1.091 |
| C9-H29 | 1.093 |
| C10-H30 | 1.096 |
| N13-H31 | 1.005 |
| C14-H32 | 1.087 |
| C15-H33 | 1.091 |
| C15-H34 | 1.087 |
| C16-H35 | 1.086 |
| C16-H36 | 1.088 |
| C17-H37 | 1.091 |
| C17-H38 | 1.087 |
| C18-H39 | 1.100 |
| N19-H40 | 1.015 |

| angle | value (degrees) |
| --- | --- |
| C1-C2-C3 | 179.1 |
| C2-C3-N4 | 110.5 |
| C2-C3-N19 | 109.1 |
| N4-C3-N19 | 111.8 |
| C3-N4-C5 | 110.5 |
| N4-C5-C6 | 112.8 |
| C5-C6-S7 | 108.6 |
| C5-C6-C18 | 109.9 |
| S7-C6-C18 | 111.9 |
| C6-S7-C8 | 97.8 |
| S7-C8-C9 | 112.4 |
| C8-C9-C10 | 112.2 |
| C9-C10-C11 | 108.5 |
| C9-C10-C18 | 111.9 |